**Enthalpies of isomers, computed (isolated molecules, 298.15 K)**

C9H10N2O2 (±2 kJ/mol):

isomer	ΔH relative to the lowest isomer listed (kJ/mol)
CC(=O)Oc1cnc(C2CC2)cn1	0
COC(=O)c1cnc(C2CC2)cn1	19

C8H12N2O (±2 kJ/mol):

isomer	ΔH relative to the lowest isomer listed (kJ/mol)
COc1ccc(N(C)C)cn1	0
CN(C)CC(=O)/C=C/CC#N	59

C13H15NO3 (±1.1 kJ/mol):

isomer	ΔH relative to the lowest isomer listed (kJ/mol)
C=CO[C@H](/C=C/c1ccc(N)cc1)C(=O)OC	0
C=CO[C@H](/C=C\c1ccc(N)cc1)C(=O)OC	6

C17H16N4O2 (±1.4 kJ/mol):

isomer	ΔH relative to the lowest isomer listed (kJ/mol)
C[C@H](C(=O)Nc1ccc(/C=N/O)cc1)n1cnc2ccccc21	0
C[C@H](C(=O)Nc1ccc(/C=N\O)cc1)n1cnc2ccccc21	9